## Interaction energies of CC1=C[C@@H]1C and Fc1ccccc1, C···C, computed (gas phase, molecules kept rigid in the shapes that they have in contact, zero with the same shapes far apart, ±0.1 kcal/mol)

distance (Å): interaction energy (kcal/mol)
- 3.19: -1.8
- 3.39: -2.9
- 3.59: -3.2
- 3.79: -3.1
- 3.99: -2.7
- 4.29: -2.2
- 4.59: -1.7
- 5.09: -1.1
- 5.59: -0.7
- 6.59: -0.3
- 7.59: -0.1
- 9.59: 0.0